Enthalpies of isomers, calculated (isolated molecules, 298.15 K)

**C11H14BrN3O (±1.1 kJ/mol)**

{"isomer": "OCC[C@@H](/N=N/c1ccccc1)[C@@]1(Br)CN1", "delta_h_relative_to_the_lowest_isomer_listed_kj_per_mol": 0.0}
{"isomer": "OCC[C@@H](/N=N/c1ccccc1)[C@]1(Br)CN1", "delta_h_relative_to_the_lowest_isomer_listed_kj_per_mol": 1.4}

**C12H18N4O5S (±1.3 kJ/mol)**

{"isomer": "CC[C@@H]1CC[C@H](S(=O)(=O)Nc2cc(C(=O)OC)nnn2)OC1", "delta_h_relative_to_the_lowest_isomer_listed_kj_per_mol": 0.0}
{"isomer": "CC[C@@H]1CC[C@@H](S(=O)(=O)Nc2cc(C(=O)OC)nnn2)OC1", "delta_h_relative_to_the_lowest_isomer_listed_kj_per_mol": 3.9}

**C9H15F2N3OS2 (±1.1 kJ/mol)**

{"isomer": "CS[C@@H]([C@H](S)C(C)(C)C)C(F)(F)c1nnon1", "delta_h_relative_to_the_lowest_isomer_listed_kj_per_mol": 0.0}
{"isomer": "CS[C@@H]([C@@H](S)C(C)(C)C)C(F)(F)c1nnon1", "delta_h_relative_to_the_lowest_isomer_listed_kj_per_mol": 16.9}

**C12H14N2O (±3 kJ/mol)**

{"isomer": "CCc1cc(-c2ccc(OC)cc2)n[nH]1", "delta_h_relative_to_the_lowest_isomer_listed_kj_per_mol": 0.0}
{"isomer": "CO/C(CC#N)=N/CCc1ccccc1", "delta_h_relative_to_the_lowest_isomer_listed_kj_per_mol": 11.3}
{"isomer": "CC(=O)N[C@@H]1C[C@@H]1/C=C/c1ccncc1", "delta_h_relative_to_the_lowest_isomer_listed_kj_per_mol": 33.1}

**C9H17NOS (±0.9 kJ/mol)**

{"isomer": "NC[C@@H]1O[C@@H](S)C[C@@H]2CCC[C@@H]21", "delta_h_relative_to_the_lowest_isomer_listed_kj_per_mol": 0.0}
{"isomer": "NC[C@@H]1O[C@H](S)C[C@@H]2CCC[C@@H]21", "delta_h_relative_to_the_lowest_isomer_listed_kj_per_mol": 0.9}
{"isomer": "NC[C@@H]1O[C@@H](S)C[C@H]2CCC[C@H]21", "delta_h_relative_to_the_lowest_isomer_listed_kj_per_mol": 3.1}
{"isomer": "NC[C@@H]1O[C@@H](S)C[C@H]2CCC[C@@H]21", "delta_h_relative_to_the_lowest_isomer_listed_kj_per_mol": 19.4}

**C12H11NO2 (±1 kJ/mol)**

{"isomer": "C#CC/C(C)=C\\c1ccc([N+](=O)[O-])cc1", "delta_h_relative_to_the_lowest_isomer_listed_kj_per_mol": 0.0}
{"isomer": "C#CC/C(C)=C/c1ccc([N+](=O)[O-])cc1", "delta_h_relative_to_the_lowest_isomer_listed_kj_per_mol": 1.1}

**C7H10O2 (±0.8 kJ/mol)**

{"isomer": "OCC1=C[C@@H]([C@@H]2CO2)C1", "delta_h_relative_to_the_lowest_isomer_listed_kj_per_mol": 0.0}
{"isomer": "OCC1=C[C@@H]([C@H]2CO2)C1", "delta_h_relative_to_the_lowest_isomer_listed_kj_per_mol": 1.3}

**C12H12O5 (±1.1 kJ/mol)**

{"isomer": "COc1ccc([C@@H]2C(=O)OC[C@H]2C(=O)O)cc1", "delta_h_relative_to_the_lowest_isomer_listed_kj_per_mol": 0.0}
{"isomer": "COc1ccc([C@@H]2C(=O)OC[C@@H]2C(=O)O)cc1", "delta_h_relative_to_the_lowest_isomer_listed_kj_per_mol": 3.8}